# Computed conformers of Nc1nc2c(cc1/C=N\O)[C@H](C(=O)Oc1nnn[nH]1)C[C@@H](Cl)C2 (gas phase, atoms numbered as in the SMILES, hydrogens last, ±0.4 kJ/mol)

{"conformer": "1", "shape": "H24-N1-C2-N3 -13°; C6-C7-C8-N9 136°; C8-N9-O10-H28 -176°; C5-C11-C12-O13 -93°; C11-C12-O14-C15 -174°; hydrogen bond N1-H···O10 1.97 Å", "relative_energy_kj_per_mol": 0.00}
{"conformer": "2", "shape": "H24-N1-C2-N3 12°; C6-C7-C8-N9 -24°; C8-N9-O10-H28 -180°; C5-C11-C12-O13 -92°; C11-C12-O14-C15 -171°", "relative_energy_kj_per_mol": 1.70}
{"conformer": "3", "shape": "H24-N1-C2-N3 12°; C6-C7-C8-N9 -137°; C8-N9-O10-H28 176°; C5-C11-C12-O13 -16°; C11-C12-O14-C15 175°; hydrogen bond N1-H···O10 1.97 Å", "relative_energy_kj_per_mol": 1.72}
{"conformer": "4", "shape": "H24-N1-C2-N3 -12°; C6-C7-C8-N9 32°; C8-N9-O10-H28 177°; C5-C11-C12-O13 -37°; C11-C12-O14-C15 177°", "relative_energy_kj_per_mol": 5.06}